## Enthalpies of isomers, computed (isolated molecules, 298.15 K)

### C9H16BN7O3 (±0.3 kcal/mol)

isomer: enthalpy above the lowest of these (kcal/mol)
O=C(Nc1nnc[nH]1)N[C@]12CCN[C@H](B(O)O)[C@H]1CN2: 0.0
O=C(Nc1nnc[nH]1)N[C@]12CCN[C@@H](B(O)O)[C@H]1CN2: 0.7
O=C(Nc1nnc[nH]1)N[C@]12CCN[C@H](B(O)O)[C@@H]1CN2: 12.8
O=C(Nc1nnc[nH]1)N[C@]12CCN[C@@H](B(O)O)[C@@H]1CN2: 16.3

### C14H18N4O (±0.3 kcal/mol)

C(=N\c1cc2c(nn1)CCC2)/[C@H]1CN[C@H]2OCC[C@@H]12: 0.0
C(=N/c1cc2c(nn1)CCC2)/[C@H]1CN[C@@H]2OCC[C@H]12: 1.8
C(=N/c1cc2c(nn1)CCC2)/[C@H]1CN[C@H]2OCC[C@@H]12: 1.9
C(=N/c1cc2c(nn1)CCC2)/[C@H]1CN[C@H]2OCC[C@H]12: 18.4

### C11H11F3O (±0.7 kcal/mol)

CCc1cccc(C(=O)CC(F)(F)F)c1: 0.0
CCCC(=O)c1cccc(C(F)(F)F)c1: 0.5
FC(F)(F)[C@H]1CO[C@H](c2ccccc2)C1: 7.4
FC(F)(F)[C@H]1C[C@@H](c2ccccc2)CO1: 8.9
C=C(C)[C@H](OC(F)(F)F)c1ccccc1: 15.2
C=CC[C@H](OC(F)(F)F)c1ccccc1: 17.1

### C12H21N5O4S (±0.3 kcal/mol)

CC(=O)n1cc(N(O)CCC[C@H]2CC[C@H](S(N)(=O)=O)C2)nn1: 0.0
CC(=O)n1cc(N(O)CCC[C@H]2CC[C@@H](S(N)(=O)=O)C2)nn1: 4.1

### C6H14N4O4S (±0.2 kcal/mol)

COC(=O)[C@H]1NC[C@H](S(N)(=O)=O)[C@@H]1NN: 0.0
COC(=O)[C@H]1NC[C@@H](S(N)(=O)=O)[C@H]1NN: 0.2
COC(=O)[C@H]1NC[C@@H](S(N)(=O)=O)[C@@H]1NN: 0.3
COC(=O)[C@H]1NC[C@H](S(N)(=O)=O)[C@H]1NN: 0.4

### C9H15NO (±0.2 kcal/mol)

C=CC(=C)CO/C=C/N(C)C: 0.0
C=CC(=C)CO/C=C\N(C)C: 1.0

### C13H12O2 (±0.2 kcal/mol)

C#C/C=C/[C@H](OC=C)Oc1ccccc1: 0.0
C#C/C=C\[C@H](OC=C)Oc1ccccc1: 0.2

### C6H11NO2S (±0.5 kcal/mol)

CC/C=C/C=N/S(C)(=O)=O: 0.0
CS(=O)(=O)/C=C/C=C/CN: 9.4
C[S@](=O)[C@@H](C=O)/C=C\CN: 17.0
C[S@](=O)/C=C/C=N/CCO: 22.9
COC/C=C/C=N/[S@](C)=O: 23.9
COC/N=C/C=C/[S@](C)=O: 31.8